Reaction energies (calculated, isolated molecules, 298.15 K, from a machine-learned potential, ±3 kJ/mol):

reaction	type	heat of reaction (kJ/mol)
CCC1CCCC(NC(C)=O)O1 + C ⇌ CC + CCC1CCCC(NC=O)O1	exchange of groups with methane	37.1
CCC1CCCC(NC(C)=O)O1 + ClCl ⇌ CCC1OC(NC(C)=O)CCC1Cl + Cl	chlorination of a saturated carbon	-129.0
CCC1CCCC(NC(C)=O)O1 + ClCl ⇌ CC(=O)NC1CCCC(C(C)Cl)O1 + Cl	chlorination of a saturated carbon	-131.0
CCC1CCCC(NC(C)=O)O1 + O ⇌ CC(=O)O + CCC1CCCC(N)O1	hydrolysis of the C(=O)-N bond	7.7